Bonds broken and formed, calculated (gas phase, 298.15 K, bond dissociation enthalpies in kJ/mol, from a machine-learned potential, ±1.9 kJ/mol)

C=CCNCC=C + hydrogen bromide (Br) → C=CCNCBr + ethylene (C=C): ΔH 2.1 kJ/mol
  broken: C-C in C=CCNCC=C 389.1, Br-H in hydrogen bromide (Br) 364.7
  formed: C-Br in C=CCNCBr 289.6, C-H in ethylene (C=C) 462.1